Proton affinities, computed (isolated molecules, 298.15 K, from a machine-learned potential, ±0.5 kcal/mol)

C=COCC(=C)C(=O)O

ion formed	atom	proton affinity (kcal/mol)
C=COCC(=C)C(O)=[OH+]	O	202.0

C=COCC(=C)C(=O)OC

ion formed	atom	proton affinity (kcal/mol)
C=COCC(=C)C(=[OH+])OC	O	207.7

C=COCC(=C)C(C)(C)C

ion formed	atom	proton affinity (kcal/mol)
C=C[OH+]CC(=C)C(C)(C)C	O	191.6

C=COCC(=C)C(C)=O

ion formed	atom	proton affinity (kcal/mol)
C=COCC(=C)C(C)=[OH+]	O	206.8